## Isomers, calculated (gas phase, 298.15 K)

### C13H21N5S2 (±0.013 eV)

{"isomer": "c1nsc(/N=N/[C@@H]2CCNC[C@@H]3CCSCCC[C@H]32)n1", "relative_enthalpy_ev": 0.000}
{"isomer": "c1nsc(/N=N/[C@@H]2CCNC[C@@H]3CCSCCC[C@@H]32)n1", "relative_enthalpy_ev": 0.034}
{"isomer": "c1nsc(/N=N/[C@@H]2CCNC[C@H]3CCSCCC[C@@H]32)n1", "relative_enthalpy_ev": 0.118}

### C5H7NOS2 (±0.018 eV)

{"isomer": "CSc1nc(CO)cs1", "relative_enthalpy_ev": 0.000}
{"isomer": "N#CCSSC[C@@H]1CO1", "relative_enthalpy_ev": 1.240}

### C12H16O3 (±0.011 eV)

{"isomer": "CC(C)(C)/C=C/C(=O)OCc1ccco1", "relative_enthalpy_ev": 0.000}
{"isomer": "CC(C)(C)/C=C\\C(=O)OCc1ccco1", "relative_enthalpy_ev": 0.228}

### C7H10N2O2 (±0.009 eV)

{"isomer": "C/N=C(/CCC#N)C(=O)OC", "relative_enthalpy_ev": 0.000}
{"isomer": "C/N=C(\\CCC#N)C(=O)OC", "relative_enthalpy_ev": 0.025}

### C16H20OS (±0.012 eV)

{"isomer": "O=C(C[C@@H]1CC[C@@H]2SCC[C@@H]2C1)c1ccccc1", "relative_enthalpy_ev": 0.000}
{"isomer": "O=C(C[C@@H]1CC[C@H]2SCC[C@@H]2C1)c1ccccc1", "relative_enthalpy_ev": 0.017}
{"isomer": "O=C(C[C@@H]1CC[C@H]2SCC[C@H]2C1)c1ccccc1", "relative_enthalpy_ev": 0.037}
{"isomer": "O=C(C[C@@H]1CC[C@@H]2SCC[C@H]2C1)c1ccccc1", "relative_enthalpy_ev": 0.085}

### C2H4FN3 (±0.013 eV)

{"isomer": "F[C@@H]1CN=NN1", "relative_enthalpy_ev": 0.000}
{"isomer": "C[C@@H](F)N=[N+]=[N-]", "relative_enthalpy_ev": 0.188}
{"isomer": "[N-]=[N+]=NCCF", "relative_enthalpy_ev": 0.534}
{"isomer": "FN1CCN=N1", "relative_enthalpy_ev": 2.207}

### C11H12O2 (±0.01 eV)

{"isomer": "O=C1[C@@H](O)CC[C@@H]1c1ccccc1", "relative_enthalpy_ev": 0.000}
{"isomer": "O=C1[C@H](O)CC[C@@H]1c1ccccc1", "relative_enthalpy_ev": 0.032}

### C9H12O (±0.009 eV)

{"isomer": "CC(=O)[C@H]1C=C[C@@H](C)C=C1", "relative_enthalpy_ev": 0.000}
{"isomer": "CC(=O)[C@H]1C=C[C@H](C)C=C1", "relative_enthalpy_ev": 0.000}